# Conformers (calculated, gas phase, atoms numbered as in the SMILES, hydrogens last, from a machine-learned potential, ±0.004 eV)

## CC(C)c1cc(C(C)(C)C)[nH]n1

conformer: shape | energy above the lowest (eV)
- 1: C1-C2-C4-C5 61°; C5-C6-C7-C8 -120° | 0.000
- 2: C1-C2-C4-C5 -119°; C5-C6-C7-C8 0° | 0.017

## CC(C)c1cc(C(F)(F)F)n[nH]1

- 1: C1-C2-C4-C5 61°; C5-C6-C7-F8 0° | 0.000
- 2: C1-C2-C4-C5 -117°; C5-C6-C7-F8 -1° | 0.005

## CC(C)c1cc(C(N)=O)n[nH]1

- 1: C1-C2-C4-C5 -63°; C5-C6-C7-N8 180°; C6-C7-N8-H20 180° | 0.000
- 2: C1-C2-C4-C5 -117°; C5-C6-C7-N8 -180°; C6-C7-N8-H20 0° | 0.005
- 3: C1-C2-C4-C5 -63°; C5-C6-C7-N8 19°; C6-C7-N8-H20 24° | 0.268
- 4: C1-C2-C4-C5 -115°; C5-C6-C7-N8 -19°; C6-C7-N8-H20 -171° | 0.271

## CC(C)c1cc(C2CC2)n[nH]1

- 1: C1-C2-C4-C5 -15°; C5-C6-C7-C8 -146° | 0.000
- 2: C1-C2-C4-C5 96°; C5-C6-C7-C8 -152° | 0.015
- 3: C1-C2-C4-C5 -62°; C5-C6-C7-C8 35° | 0.016
- 4: C1-C2-C4-C5 118°; C5-C6-C7-C8 35° | 0.023